Conformers (calculated, isolated molecules, atoms numbered as in the SMILES, hydrogens last, from a machine-learned potential, ±0.1 kcal/mol)

**CC[C@@H]1COCS1**

conformer	shape	ΔE (kcal/mol)
1	C1-C2-C3-C4 179°	0.00
2	C1-C2-C3-C4 -179°	0.27
3	C1-C2-C3-C4 -65°	0.73
4	C1-C2-C3-C4 54°	0.87
5	C1-C2-C3-C4 58°	1.84

**CC[C@@H]1COc2c(C(F)F)cc3cccnc3c21**

conformer	shape	ΔE (kcal/mol)
1	C1-C2-C3-C4 60°; C6-C7-C8-F9 163°	0.00
2	C1-C2-C3-C4 -73°; C6-C7-C8-F9 164°	0.12
3	C1-C2-C3-C4 -66°; C6-C7-C8-F9 -77°	0.54
4	C1-C2-C3-C4 -64°; C6-C7-C8-F9 -163°	0.59

**CC[C@@H]1COc2oncc2[C@@H]1C#N**

conformer	shape	ΔE (kcal/mol)
1	C1-C2-C3-C4 -179°	0.00
2	C1-C2-C3-C4 -70°	0.75
3	C1-C2-C3-C4 -59°	1.33
4	C1-C2-C3-C4 -144°	2.62
5	C1-C2-C3-C4 40°	2.87

**CC[C@@H]1COc2oncc2[C@H]1C#N**

conformer	shape	ΔE (kcal/mol)
1	C1-C2-C3-C4 -59°	0.00
2	C1-C2-C3-C4 -68°	0.03
3	C1-C2-C3-C4 -169°	0.22
4	C1-C2-C3-C4 60°	0.74
5	C1-C2-C3-C4 72°	2.05